# Electron affinities of radicals (calculated, gas phase, 298.15 K, ±1.9 kJ/mol)

radical	anion	electron affinity (kJ/mol)
[NH]C(=O)CC=CF	[NH-]C(=O)CC=CF	292.1
NC(=O)[CH]C=CF	NC(=O)[CH-]C=CF	160.4
[CH2]C(=O)C1NC1C=O	[CH2-]C(=O)C1NC1C=O	248.0
CC(=O)[C]1NC1C=O	CC(=O)[C-]1NC1C=O	215.0
CC(=O)C1[N]C1C=O	CC(=O)C1[N-]C1C=O	203.4
CC(=O)C1N[C]1C=O	CC(=O)C1N[C-]1C=O	200.6
C=CCCC#C[NH]	C=CCCC#C[NH-]	152.9
C=CCC[CH]C#N	C=CCC[CH-]C#N	142.2
[CH2]C(=O)ON=CC(=O)O	[CH2-]C(=O)ON=CC(=O)O	261.2
CC(=O)ON=CC([O])=O	CC(=O)ON=CC(=O)[O-]	405.8
CSCC([O])CCl	CSCC([O-])CCl	259.2
CC(C)C[CH]C(=O)OO	CC(C)C[CH-]C(=O)OO	207.0
CC(C)CCC(=O)O[O]	CC(C)CCC(=O)O[O-]	236.2
[CH2]C(=O)CN=CC(C)C	[CH2-]C(=O)CN=CC(C)C	192.2
CC(=O)[CH]N=CC(C)C	CC(=O)[CH-]N=CC(C)C	175.6
CC[CH]C(=O)C=CCO	CC[CH-]C(=O)C=CCO	229.5
CCCC(=O)C=CC[O]	CCCC(=O)C=CC[O-]	230.8